# Geometry and vibrations, computed (gas phase, Å, at the energy minimum)

## CSC[C@@H](CC(=O)O)C(=O)O, C6H10O4S

Harmonic vibrations (cm^-1): 33, 61, 73, 93, 142, 146, 179, 185, 215, 273, 329, 349, 423, 484, 524, 599, 611, 646, 678, 726, 746, 794, 833, 890, 918, 954, 984, 1007, 1062, 1128, 1157, 1165, 1204, 1262, 1281, 1287, 1336, 1352, 1361, 1408, 1430, 1463, 1472, 1477, 1498, 1809, 1813, 3044, 3060, 3062, 3067, 3117, 3121, 3137, 3149, 3769, 3771
Zero-point energy: 103.2 kcal/mol
Entropy at 298.15 K (vibrations below 60 cm^-1 counted as 60): 464.1 J/(mol K)
Rotational constants (GHz): 1.123, 0.731, 0.531

21
CSC[C@@H](CC(=O)O)C(=O)O C6H10O4S
H -0.6119 -0.7563 -1.8135
H 0.8134 -0.7594 2.1845
C -0.1141 0.7375 -0.3096
C 1.1285 -1.4072 -0.7704
O -1.3276 2.7038 -1.0305
H -1.6082 1.1366 1.1997
S -1.3602 -1.2421 1.2454
C 0.2698 -0.3159 -1.3511
H 1.6073 -3.1859 -1.0448
H -0.1825 -1.8073 3.2057
C -0.2985 2.0839 -0.9717
H -0.5167 -0.0698 3.1669
O 1.9075 -1.2706 0.1377
C -0.1883 -0.9219 2.5747
H 0.7317 0.8390 0.3743
C -1.3852 0.3753 0.4528
H -2.2271 0.3523 -0.2387
H 0.8688 0.1373 -2.1430
O 0.8529 2.5379 -1.5101
H 0.6472 3.3922 -1.9102
O 0.9932 -2.5594 -1.4481

## CSC[C@@H](CCl)C(=O)O, C5H9ClO2S

Harmonic vibrations (cm^-1): 34, 52, 68, 94, 160, 163, 198, 247, 314, 338, 440, 481, 590, 618, 703, 720, 749, 790, 814, 886, 935, 974, 1005, 1043, 1108, 1159, 1179, 1236, 1267, 1316, 1320, 1357, 1361, 1405, 1466, 1479, 1483, 1491, 1820, 3032, 3042, 3075, 3109, 3126, 3131, 3146, 3177, 3770
Zero-point energy: 87.9 kcal/mol
Entropy at 298.15 K (vibrations below 60 cm^-1 counted as 60): 437.9 J/(mol K)
Rotational constants (GHz): 1.486, 0.768, 0.600

18
CSC[C@@H](CCl)C(=O)O C5H9ClO2S
C -1.3711 -0.8389 0.7616
O -0.4206 -2.5432 -1.2734
H -1.1073 1.3960 -0.8612
H -1.3487 -1.8983 0.9892
H 2.4733 1.9014 0.4128
H 0.6088 1.2530 -1.1905
H -1.3124 -0.2509 1.6720
H 2.2177 2.2646 2.1272
H 0.6836 -0.7873 0.3058
C -0.1615 1.0473 -0.4497
O -0.3040 -0.7264 -2.5795
Cl -2.9650 -0.5033 0.0260
C -0.2396 -0.4510 -0.1778
C -0.3294 -1.2139 -1.4825
H -0.4846 -2.9523 -2.1457
S 0.1474 2.0449 1.0198
H 2.0293 0.6059 1.5528
C 1.8841 1.6524 1.2931

## C[Si](C)(C)[C@@H](CB(O)O)C(=O)O, C6H15BO4Si

Harmonic vibrations (cm^-1): 9, 46, 63, 77, 112, 134, 152, 155, 161, 181, 189, 204, 212, 244, 256, 292, 335, 446, 476, 542, 590, 619, 626, 657, 683, 701, 704, 705, 741, 748, 767, 795, 813, 843, 867, 871, 887, 944, 1040, 1054, 1100, 1105, 1148, 1214, 1261, 1292, 1294, 1300, 1313, 1389, 1412, 1442, 1456, 1458, 1459, 1463, 1470, 1474, 1477, 1764, 3029, 3030, 3032, 3035, 3049, 3101, 3108, 3111, 3112, 3117, 3122, 3128, 3762, 3768, 3846
Zero-point energy: 136.6 kcal/mol
Entropy at 298.15 K (vibrations below 60 cm^-1 counted as 60): 530.1 J/(mol K)
Rotational constants (GHz): 1.085, 0.543, 0.439

27
C[Si](C)(C)[C@@H](CB(O)O)C(=O)O C6H15BO4Si
H 0.6715 -0.1588 -1.4563
C 1.6261 0.7356 0.1776
H -2.6767 -1.0196 -0.3007
H 3.4197 0.3145 0.4569
Si -0.3267 -1.2323 0.4958
H -0.5224 3.5912 -3.1376
H -1.5767 0.9253 -1.0672
H -1.7071 -1.9679 -1.4292
O 0.7521 3.4620 -1.1409
H -0.9490 1.7143 0.3686
O 1.7295 1.7316 0.8629
H -1.4604 0.1160 2.2431
C -0.6779 1.3595 -0.6298
H 0.4234 -3.5300 0.9571
H 1.2092 -2.9059 -0.4937
O 2.6803 -0.0815 -0.0219
H 1.7783 -2.4058 1.0943
C 0.3862 0.2512 -0.4831
C 0.8878 -2.6464 0.5156
C -0.6956 -0.6609 2.2321
H 1.1473 3.2044 -0.3001
H -1.0575 -1.4929 2.8383
C -1.8888 -1.7687 -0.3719
O -0.8709 2.8134 -2.6955
H 0.1958 -0.2580 2.7154
B -0.2338 2.5990 -1.5081
H -2.2638 -2.6894 0.0783